**Dissociation curves, calculated (gas phase, molecules kept rigid in the shapes that they have in contact, zero with the same shapes far apart, ±0.1 kcal/mol)**

**C[N+](=O)[O-] and CSSC, N···S**

{"distance_angstrom": 3.01, "interaction_energy_kcal_per_mol": -3.0}
{"distance_angstrom": 3.21, "interaction_energy_kcal_per_mol": -5.1}
{"distance_angstrom": 3.41, "interaction_energy_kcal_per_mol": -5.6}
{"distance_angstrom": 3.61, "interaction_energy_kcal_per_mol": -5.3}
{"distance_angstrom": 3.81, "interaction_energy_kcal_per_mol": -4.7}
{"distance_angstrom": 4.11, "interaction_energy_kcal_per_mol": -3.7}
{"distance_angstrom": 4.41, "interaction_energy_kcal_per_mol": -2.8}
{"distance_angstrom": 4.91, "interaction_energy_kcal_per_mol": -1.8}
{"distance_angstrom": 5.41, "interaction_energy_kcal_per_mol": -1.1}
{"distance_angstrom": 6.41, "interaction_energy_kcal_per_mol": -0.5}
{"distance_angstrom": 7.41, "interaction_energy_kcal_per_mol": -0.3}
{"distance_angstrom": 9.41, "interaction_energy_kcal_per_mol": -0.1}

**CC[C@@H](Cl)Br and CSC, H···S**

{"distance_angstrom": 2.25, "interaction_energy_kcal_per_mol": -2.2}
{"distance_angstrom": 2.45, "interaction_energy_kcal_per_mol": -4.3}
{"distance_angstrom": 2.65, "interaction_energy_kcal_per_mol": -4.8}
{"distance_angstrom": 2.85, "interaction_energy_kcal_per_mol": -4.5}
{"distance_angstrom": 3.05, "interaction_energy_kcal_per_mol": -4.0}
{"distance_angstrom": 3.35, "interaction_energy_kcal_per_mol": -3.1}
{"distance_angstrom": 3.65, "interaction_energy_kcal_per_mol": -2.3}
{"distance_angstrom": 4.15, "interaction_energy_kcal_per_mol": -1.4}
{"distance_angstrom": 4.65, "interaction_energy_kcal_per_mol": -0.9}
{"distance_angstrom": 5.65, "interaction_energy_kcal_per_mol": -0.4}
{"distance_angstrom": 6.65, "interaction_energy_kcal_per_mol": -0.2}
{"distance_angstrom": 8.65, "interaction_energy_kcal_per_mol": -0.1}

**CO and C=O, H···O**

{"distance_angstrom": 1.61, "interaction_energy_kcal_per_mol": -1.2}
{"distance_angstrom": 1.81, "interaction_energy_kcal_per_mol": -4.8}
{"distance_angstrom": 2.01, "interaction_energy_kcal_per_mol": -5.6}
{"distance_angstrom": 2.21, "interaction_energy_kcal_per_mol": -5.2}
{"distance_angstrom": 2.41, "interaction_energy_kcal_per_mol": -4.4}
{"distance_angstrom": 2.71, "interaction_energy_kcal_per_mol": -3.3}
{"distance_angstrom": 3.01, "interaction_energy_kcal_per_mol": -2.4}
{"distance_angstrom": 3.51, "interaction_energy_kcal_per_mol": -1.4}
{"distance_angstrom": 4.01, "interaction_energy_kcal_per_mol": -0.9}
{"distance_angstrom": 5.01, "interaction_energy_kcal_per_mol": -0.4}
{"distance_angstrom": 6.01, "interaction_energy_kcal_per_mol": -0.2}
{"distance_angstrom": 8.01, "interaction_energy_kcal_per_mol": -0.1}